Tautomers, computed (isolated molecules, 298.15 K, from a machine-learned potential, ±1.7 kJ/mol)

tautomer A: tautomer B, ΔH (A to B) (kJ/mol), ΔG (A to B) (kJ/mol)
C=C(O)CCC(=O)C=O: CC(=O)CCC(=O)C=O, -54, -58
CC(O)=CCC(=O)C=O: CC(=O)CCC(=O)C=O, -42, -46
CC(=O)C=CC(=O)CO: CC(=O)CCC(=O)C=O, -29, -30
CC(O)=CC=C(O)C=O: CC(=O)CCC(=O)C=O, -16, -23
C=C(O)OOCC#CC: CC#CCOOC(C)=O, -105, -105